Conformers of C[C@@]1(S)CC[C@@H](OCc2ccccc2[N+](=O)[O-])CC1 (calculated, isolated molecules, atoms numbered as in the SMILES, hydrogens last, ±0.004 eV)

conformer: shape | relative energy (eV)
1: C1-C2-S3-H23 -58°; C5-C6-O7-C8 -71°; C6-O7-C8-C9 -170°; O7-C8-C9-C10 5°; C13-C14-N15-O16 -11°; C1 on C2 equatorial; S3 on C2 axial; O7 on C6 axial | 0.000
2: C1-C2-S3-H23 -179°; C5-C6-O7-C8 -158°; C6-O7-C8-C9 79°; O7-C8-C9-C10 17°; C13-C14-N15-O16 -26°; C1 on C2 axial; S3 on C2 equatorial; O7 on C6 equatorial | 0.058
3: C1-C2-S3-H23 -59°; C5-C6-O7-C8 -67°; C6-O7-C8-C9 100°; O7-C8-C9-C10 20°; C13-C14-N15-O16 152°; C1 on C2 axial; S3 on C2 equatorial; O7 on C6 equatorial | 0.086
4: C1-C2-S3-H23 -57°; C5-C6-O7-C8 -157°; C6-O7-C8-C9 69°; O7-C8-C9-C10 -127°; C13-C14-N15-O16 -130°; C1 on C2 axial; S3 on C2 equatorial; O7 on C6 equatorial | 0.100
5: C1-C2-S3-H23 179°; C5-C6-O7-C8 -161°; C6-O7-C8-C9 -174°; O7-C8-C9-C10 -85°; C13-C14-N15-O16 150°; C1 on C2 axial; S3 on C2 equatorial; O7 on C6 equatorial | 0.151